## Enthalpies of isomers, computed (gas phase, 298.15 K)

### C12H13FS (±0.2 kcal/mol)

| isomer | relative enthalpy (kcal/mol) |
| --- | --- |
| CS/C(=C/c1ccc(F)cc1)C1CC1 | 0.0 |
| CS/C(=C\c1ccc(F)cc1)C1CC1 | 1.0 |

### C6H10ClFN4S (±0.2 kcal/mol)

| isomer | relative enthalpy (kcal/mol) |
| --- | --- |
| CN[C@H]1[C@@H](Cl)[C@H](C#N)S[C@]1(F)NN | 0.3 |
| CN[C@H]1[C@H](Cl)[C@@H](C#N)S[C@@]1(F)NN | 1.4 |
| CN[C@H]1[C@H](Cl)[C@H](C#N)S[C@@]1(F)NN | 0.0 |
| CN[C@H]1[C@H](Cl)[C@@H](C#N)S[C@]1(F)NN | 0.4 |

### C12H15ClN2O7 (±0.3 kcal/mol)

| isomer | relative enthalpy (kcal/mol) |
| --- | --- |
| O=[N+]([O-])[C@]1(OCc2ccc[nH]2)CO[C@H](O)C[C@@H]2O[C@H](Cl)O[C@@H]21 | 5.6 |
| O=[N+]([O-])[C@]1(OCc2ccc[nH]2)CO[C@H](O)C[C@H]2O[C@H](Cl)O[C@H]21 | 0.0 |
| O=[N+]([O-])[C@]1(OCc2ccc[nH]2)CO[C@@H](O)C[C@H]2O[C@H](Cl)O[C@@H]21 | 1.6 |
| O=[N+]([O-])[C@]1(OCc2ccc[nH]2)CO[C@H](O)C[C@H]2O[C@@H](Cl)O[C@@H]21 | 5.1 |

### C19H28O2 (±0.3 kcal/mol)

| isomer | relative enthalpy (kcal/mol) |
| --- | --- |
| COc1cccc(O[C@H]2CC[C@H]3CCCCCC[C@@H]3C2)c1 | 1.3 |
| COc1cccc(O[C@H]2CC[C@@H]3CCCCCC[C@@H]3C2)c1 | 1.1 |
| COc1cccc(O[C@H]2CC[C@@H]3CCCCCC[C@H]3C2)c1 | 0.0 |
| COc1cccc(O[C@H]2CC[C@H]3CCCCCC[C@H]3C2)c1 | 1.3 |

### C10H12O2 (±0.2 kcal/mol)

| isomer | relative enthalpy (kcal/mol) |
| --- | --- |
| C(=C/C=C/[C@H]1CO1)/C=C/[C@H]1CO1 | 0.4 |
| C(/C=C\[C@H]1CO1)=C/C=C/[C@H]1CO1 | 1.7 |
| C(=C/C=C/[C@@H]1CO1)/C=C/[C@H]1CO1 | 0.0 |
| C(/C=C\[C@H]1CO1)=C/C=C/[C@@H]1CO1 | 3.0 |

### C10H13NO3S (±0.7 kcal/mol)

| isomer | relative enthalpy (kcal/mol) |
| --- | --- |
| O=S(=O)(Nc1ccccc1)[C@H]1CCCO1 | 1.5 |
| C[S@](=O)COC(=O)Cc1ccc(N)cc1 | 0.0 |
| C/N=C(\COc1ccccc1)S(C)(=O)=O | 23.9 |

### C9H15N5O (±0.7 kcal/mol)

| isomer | relative enthalpy (kcal/mol) |
| --- | --- |
| NC[C@H]1C[C@H]1[C@@H](O)c1ccnnc1NN | 37.1 |
| NC[C@H]1CCCc2[nH]cnc2N1/C=N/O | 14.0 |
| O=C(Cc1nn[nH]n1)[C@H]1CCCCNC1 | 13.6 |
| CC(=O)[C@H](Cc1nnn[nH]1)[C@H]1CCNC1 | 7.0 |
| CNCCC(C)(C)Oc1n[nH]c(C#N)n1 | 3.2 |
| c1nn[nH]c1O[C@]12CCNC[C@H]1CCN2 | 11.9 |
| c1n[nH]nc1O[C@H]1CCN[C@H]2NCC[C@H]21 | 10.0 |
| N[C@H](O)[C@@H](c1cnccn1)N1CCNC1 | 0.0 |

### C9H15N3 (±0.5 kcal/mol)

| isomer | relative enthalpy (kcal/mol) |
| --- | --- |
| CC(C)(C)c1ccnc(CN)n1 | 0.0 |
| CC(C)(C)c1nccc(CN)n1 | 0.1 |
| CC(C)(C)c1ncc(CN)cn1 | 3.5 |